Bond lengths and angles (computed, isolated molecules, atoms numbered as in the SMILES, hydrogens last)

Nc1cc(S)cc(Cc2ccccc2)n1:

bond: length (Å)
N1-C2: 1.380
C2:C3: 1.401
C3:C4: 1.383
C4-S5: 1.756
C4:C6: 1.398
C6:C7: 1.385
C7-C8: 1.513
C8-C9: 1.502
C9:C10: 1.393
C10:C11: 1.392
C11:C12: 1.390
C12:C13: 1.392
C13:C14: 1.389
C7:N15: 1.341
N15:C2: 1.331
C14:C9: 1.396
N1-H16: 1.006
N1-H17: 1.004
C3-H18: 1.081
S5-H19: 1.336
C6-H20: 1.080
C8-H21: 1.092
C8-H22: 1.090
C10-H23: 1.083
C11-H24: 1.081
C12-H25: 1.081
C13-H26: 1.081
C14-H27: 1.083

angle: value (degrees)
N1-C2-C3: 120.4
N1-C2-N15: 116.2
C3-C2-N15: 123.4
C2-C3-C4: 118.0
C3-C4-S5: 118.4
C3-C4-C6: 119.3
S5-C4-C6: 122.3
C4-C6-C7: 118.2
C6-C7-C8: 122.1
C6-C7-N15: 123.2
C8-C7-N15: 114.7
C7-C8-C9: 114.5
C8-C9-C10: 121.1
C8-C9-C14: 120.2

Nc1ccc([C@@H]2NC(=O)[C@@H]2C2CC2)cc1:

bond: length (Å)
N1-C2: 1.396
C2:C3: 1.396
C3:C4: 1.387
C4:C5: 1.393
C5-C6: 1.498
C6-N7: 1.465
N7-C8: 1.368
C8=O9: 1.204
C8-C10: 1.538
C10-C11: 1.499
C11-C12: 1.504
C12-C13: 1.503
C5:C14: 1.393
C14:C15: 1.388
C15:C2: 1.396
C10-C6: 1.572
C13-C11: 1.502
N1-H16: 1.006
N1-H17: 1.006
C3-H18: 1.082
C4-H19: 1.081
C6-H20: 1.092
N7-H21: 1.007
C10-H22: 1.091
C11-H23: 1.082
C12-H24: 1.079
C12-H25: 1.080
C13-H26: 1.079
C13-H27: 1.080
C14-H28: 1.083
C15-H29: 1.082

angle: value (degrees)
N1-C2-C3: 120.7
N1-C2-C15: 120.7
C3-C2-C15: 118.6
C2-C3-C4: 120.6
C3-C4-C5: 121.0
C4-C5-C6: 122.4
C4-C5-C14: 118.1
C6-C5-C14: 119.5
C5-C6-N7: 116.6
C5-C6-C10: 118.4
N7-C6-C10: 86.8
C6-N7-C8: 96.0
N7-C8-O9: 132.5
N7-C8-C10: 91.7

CC(=O)N[C@H]1CC[C@@H](C#N)CC1:

bond: length (Å)
C1-C2: 1.509
C2=O3: 1.219
C2-N4: 1.360
N4-C5: 1.450
C5-C6: 1.522
C6-C7: 1.525
C7-C8: 1.535
C8-C9: 1.469
C9#N10: 1.157
C8-C11: 1.535
C11-C12: 1.524
C12-C5: 1.527
C1-H13: 1.089
C1-H14: 1.086
C1-H15: 1.088
N4-H16: 1.005
C5-H17: 1.092
C6-H18: 1.095
C6-H19: 1.090
C7-H20: 1.089
C7-H21: 1.092
C8-H22: 1.091
C11-H23: 1.089
C11-H24: 1.092
C12-H25: 1.094
C12-H26: 1.089

angle: value (degrees)
C1-C2-O3: 122.2
C1-C2-N4: 115.8
O3-C2-N4: 122.1
C2-N4-C5: 121.4
N4-C5-C6: 109.9
N4-C5-C12: 111.6
C6-C5-C12: 111.2
C5-C6-C7: 111.0
C6-C7-C8: 111.6
C7-C8-C9: 110.0
C7-C8-C11: 110.3
C9-C8-C11: 110.3
C8-C9-N10: 178.1
C8-C11-C12: 111.3

CC(=O)N[C@H]1CC[C@H](C#N)CC1:

bond: length (Å)
C1-C2: 1.508
C2=O3: 1.219
C2-N4: 1.360
N4-C5: 1.450
C5-C6: 1.526
C6-C7: 1.523
C7-C8: 1.533
C8-C9: 1.465
C9#N10: 1.157
C8-C11: 1.533
C11-C12: 1.524
C12-C5: 1.521
C1-H13: 1.088
C1-H14: 1.087
C1-H15: 1.088
N4-H16: 1.004
C5-H17: 1.093
C6-H18: 1.095
C6-H19: 1.089
C7-H20: 1.089
C7-H21: 1.092
C8-H22: 1.094
C11-H23: 1.092
C11-H24: 1.089
C12-H25: 1.091
C12-H26: 1.096

angle: value (degrees)
C1-C2-O3: 122.1
C1-C2-N4: 115.9
O3-C2-N4: 121.9
C2-N4-C5: 121.5
N4-C5-C6: 111.8
N4-C5-C12: 109.9
C6-C5-C12: 110.8
C5-C6-C7: 111.0
C6-C7-C8: 110.3
C7-C8-C9: 110.9
C7-C8-C11: 110.9
C9-C8-C11: 110.4
C8-C9-N10: 178.9
C8-C11-C12: 110.7

CC(=O)N/C(C)=C\S:

bond: length (Å)
C1-C2: 1.510
C2=O3: 1.213
C2-N4: 1.376
N4-C5: 1.393
C5-C6: 1.495
C5=C7: 1.347
C7-S8: 1.765
C1-H9: 1.090
C1-H10: 1.089
C1-H11: 1.084
N4-H12: 1.009
C6-H13: 1.087
C6-H14: 1.087
C6-H15: 1.087
C7-H16: 1.079
S8-H17: 1.340

angle: value (degrees)
C1-C2-O3: 122.5
C1-C2-N4: 113.2
O3-C2-N4: 124.3
C2-N4-C5: 129.0
N4-C5-C6: 119.3
N4-C5-C7: 119.8
C6-C5-C7: 120.9
C5-C7-S8: 123.0

C[C@@H]1CC[C@@H]2CCO[C@H]21:

bond: length (Å)
C1-C2: 1.517
C2-C3: 1.562
C3-C4: 1.565
C4-C5: 1.519
C5-C6: 1.516
C6-C7: 1.554
C7-O8: 1.445
O8-C9: 1.410
C9-C2: 1.511
C9-C5: 1.506
C1-H10: 1.090
C1-H11: 1.090
C1-H12: 1.091
C2-H13: 1.093
C3-H14: 1.089
C3-H15: 1.090
C4-H16: 1.088
C4-H17: 1.091
C5-H18: 1.096
C6-H19: 1.088
C6-H20: 1.091
C7-H21: 1.089
C7-H22: 1.091
C9-H23: 1.105

angle: value (degrees)
C1-C2-C3: 113.8
C1-C2-C9: 115.5
C3-C2-C9: 100.1
C2-C3-C4: 107.6
C3-C4-C5: 101.9
C4-C5-C6: 128.8
C4-C5-C9: 101.6
C6-C5-C9: 100.2
C5-C6-C7: 100.4
C6-C7-O8: 107.9
C7-O8-C9: 105.4
O8-C9-C2: 121.0
O8-C9-C5: 105.0
C2-C9-C5: 103.8